Electron affinities of radicals, calculated (isolated molecules, 298.15 K, machine-learned potential, ±0.4 kcal/mol):

radical: anion, electron affinity (kcal/mol)
CCC([S])Cl: CCC([S-])Cl, 61.6
CP(C)C(Cl)CC[O]: CP(C)C(Cl)CC[O-], 53.0